Calculated effects of one substituent (isolated molecules, 298.15 K, machine-learned potential, ±2 kJ/mol)

Bond dissociation enthalpy:

substituent,molecule,product,bond dissociation enthalpy (kJ/mol)
cyano,CCc1cccc(C#N)c1,CCc1[c]c(C#N)ccc1 + [H],478.3
nitrosooxy,CCc1cccc(ON=O)c1,CCc1[c]c(ON=O)ccc1 + [H],476.4
methylsulfonyloxy,CCc1cccc(OS(C)(=O)=O)c1,CCc1[c]c(OS(C)(=O)=O)ccc1 + [H],480.2
nitrooxy,CCc1cccc(O[N+](=O)[O-])c1,CCc1[c]c(O[N+](=O)[O-])ccc1 + [H],480.3
chloromethyl,CCc1cccc(CCl)c1,CCc1[c]c(CCl)ccc1 + [H],472.6
cyclopropyl,CCc1cccc(C2CC2)c1,CCc1[c]c(C2CC2)ccc1 + [H],468.1
hydroxy,CCc1cccc(O)c1,CCc1[c]c(O)ccc1 + [H],473.5
methylsulfinyl,CCc1cccc(S(C)=O)c1,CCc1[c]c(S(C)=O)ccc1 + [H],471.5
dimethylphosphino,CCc1cccc(P(C)C)c1,CCc1[c]c(P(C)C)ccc1 + [H],465.1
aminomethyl,CCc1cccc(CN)c1,CCc1[c]c(CN)ccc1 + [H],469.8
phenyl,CCc1cccc(-c2ccccc2)c1,CCc1[c]c(-c2ccccc2)ccc1 + [H],470.1
acetamido,CCc1cccc(NC(C)=O)c1,CCc1[c]c(NC(C)=O)ccc1 + [H],472.9

Loss of hydrogen from the alcohol:

substituent,molecule,product,reaction enthalpy (kJ/mol)
nitro,NCOC(=O)C(O)[N+](=O)[O-],NCOC(=O)C(=O)[N+](=O)[O-] + [H][H],121.8
mercapto,NCOC(=O)C(O)S,NCOC(=O)C(=O)S + [H][H],62.7
phenyl,NCOC(=O)C(O)c1ccccc1,NCOC(=O)C(=O)c1ccccc1 + [H][H],81.6
carboxy,NCOC(=O)C(O)C(=O)O,NCOC(=O)C(=O)C(=O)O + [H][H],120.3
cyano,N#CC(O)C(=O)OCN,N#CC(=O)C(=O)OCN + [H][H],113.2
formyl,NCOC(=O)C(O)C=O,NCOC(=O)C(=O)C=O + [H][H],116.4
acetamido,CC(=O)NC(O)C(=O)OCN,CC(=O)NC(=O)C(=O)OCN + [H][H],57.5
acetoxy,CC(=O)OC(O)C(=O)OCN,CC(=O)OC(=O)C(=O)OCN + [H][H],77.3
methoxy,COC(O)C(=O)OCN,COC(=O)C(=O)OCN + [H][H],37.2
cyclopropyl,NCOC(=O)C(O)C1CC1,NCOC(=O)C(=O)C1CC1 + [H][H],78.9
dimethylamino,CN(C)C(O)C(=O)OCN,CN(C)C(=O)C(=O)OCN + [H][H],30.6
fluoro,NCOC(=O)C(O)F,NCOC(=O)C(=O)F + [H][H],68.4

Proton affinity:

substituent,molecule,product,proton affinity (kJ/mol)
acetoxy,CC(=O)Oc1cccc([N+](=O)[O-])n1,CC(=O)Oc1cccc([N+](=O)[O-])[nH+]1,889.4
methylthio,CSc1cccc([N+](=O)[O-])n1,CSc1cccc([N+](=O)[O-])[nH+]1,886.7
hydroxymethyl,O=[N+]([O-])c1cccc(CO)n1,O=[N+]([O-])c1cccc(CO)[nH+]1,899.0
cyano,N#Cc1cccc([N+](=O)[O-])n1,N#Cc1cccc([N+](=O)[O-])[nH+]1,819.6
chloro,O=[N+]([O-])c1cccc(Cl)n1,O=[N+]([O-])c1cccc(Cl)[nH+]1,850.5
acetyl,CC(=O)c1cccc([N+](=O)[O-])n1,CC(=O)c1cccc([N+](=O)[O-])[nH+]1,869.4
vinyl,C=Cc1cccc([N+](=O)[O-])n1,C=Cc1cccc([N+](=O)[O-])[nH+]1,888.4
isopropyl,CC(C)c1cccc([N+](=O)[O-])n1,CC(C)c1cccc([N+](=O)[O-])[nH+]1,900.0
tert-butyl,CC(C)(C)c1cccc([N+](=O)[O-])n1,CC(C)(C)c1cccc([N+](=O)[O-])[nH+]1,906.9
methoxy,COc1cccc([N+](=O)[O-])n1,COc1cccc([N+](=O)[O-])[nH+]1,877.8
H,O=[N+]([O-])c1ccccn1 (2-nitropyridine),O=[N+]([O-])c1cccc[nH+]1,872.2
nitro,O=[N+]([O-])c1cccc([N+](=O)[O-])n1,O=[N+]([O-])c1cccc([N+](=O)[O-])[nH+]1,818.2